Calculated positions (Å), a relaxed molecule. Atoms in no particular order

atom,x (Å),y (Å),z (Å)
C1,-1.386,0.147,0.966
H2,2.846,0.949,-0.404
N3,0.933,0.536,0.260
N4,-0.507,-0.340,-1.300
H5,-2.542,0.113,-1.694
H6,2.279,0.866,1.804
H7,1.706,-0.806,1.713
H8,-2.374,0.169,0.517
H9,-1.340,-0.719,1.628
H10,0.653,0.472,2.343
C11,1.966,0.409,-0.749
H12,2.234,-0.637,-0.935
C13,-0.325,0.068,-0.103
H14,-1.799,-1.095,-2.733
H15,-1.262,1.043,1.570
C16,-1.844,-0.728,-1.711
H17,1.616,0.831,-1.684
H18,-2.261,-1.525,-1.089
C19,1.409,0.244,1.600

Bonds of each atom but hydrogen, with their lengths:
C1: H8 1.085, H9 1.091, C13 1.508, H15 1.088
N3: C11 1.450, C13 1.390, C19 1.452
N4: C13 1.278, C16 1.452
C11: H2 1.089, N3 1.450, H12 1.096, H17 1.084
C13: C1 1.508, N3 1.390, N4 1.278
C16: N4 1.452, H5 1.093, H14 1.087, H18 1.094
C19: N3 1.452, H6 1.089, H7 1.097, H10 1.084

Double bond: N4=C13

SMILES: C/N=C(\C)N(C)C

Atoms in the order of the SMILES: C16, N4, C13, C1, N3, C19, C11